## Molecules in contact (computed, isolated molecules, best geometry found, against the relaxed molecules far apart, machine-learned potential, ±0.1 kcal/mol)

pair: binding energy (kcal/mol)
hydrogen fluoride, F with 2-hydroxypyridine, Oc1ccccn1: 13.6

14
F and Oc1ccccn1, binding energy 13.6 kcal/mol
F -0.2026 -0.7845 -3.2299
H -0.4878 -0.7463 -2.3084
O 1.5458 0.5342 -1.5128
C 0.7128 0.2887 -0.4966
C 1.0679 0.7473 0.7769
C 0.2060 0.4884 1.8201
C -0.9805 -0.2113 1.5804
C -1.2433 -0.6198 0.2916
N -0.4115 -0.3764 -0.7359
H 1.1715 0.1611 -2.3278
H 1.9945 1.2840 0.9053
H 0.4488 0.8270 2.8170
H -1.6772 -0.4293 2.3743
H -2.1445 -1.1629 0.0457